Electron affinities of radicals, calculated (isolated molecules, 298.15 K, ±0.6 kcal/mol)

{"radical": "c1ncn(CSC2CCCC3CC[N]CC32)n1", "anion": "c1ncn(CSC2CCCC3CC[N-]CC32)n1", "electron_affinity_kcal_per_mol": 36.8}